Bond dissociation enthalpy by substituent (calculated, isolated molecules, 298.15 K, from a machine-learned potential, ±0.5 kcal/mol):

substituent: molecule; product; bond dissociation enthalpy (kcal/mol)
isopropenyl: C=C(C)CC(C=O)c1ccncc1; [CH2]C(=C)C + O=C[CH]c1ccncc1; 60.6
cyano: N#CCC(C=O)c1ccncc1; [CH2]C#N + O=C[CH]c1ccncc1; 66.1
hydroxy: O=CC(CO)c1ccncc1; O=C[CH]c1ccncc1 + [CH2]O; 72.2
trifluoromethoxy: O=CC(COC(F)(F)F)c1ccncc1; O=C[CH]c1ccncc1 + [CH2]OC(F)(F)F; 73.5
H: CC(C=O)c1ccncc1; [CH3] + O=C[CH]c1ccncc1; 74.0